## Heats of reaction (computed, gas phase, 298.15 K, machine-learned potential, ±0.6 kcal/mol)

| reaction | type | reaction enthalpy (kcal/mol) | Gibbs energy of reaction (kcal/mol) |
| --- | --- | --- | --- |
| NCC(=S)OCCC=O + hydrogen, [H][H] -> NCC(=S)OCCCO | reverse of the loss of hydrogen from the alcohol | -17.9 | -9.5 |
| ethanol, CCO + CCOC(=S)CN -> NCC(=S)OCCCO + methane, C | reverse of the exchange of groups with methane | -1.5 | 0.5 |
| C=CCOC(=S)CN + water, O -> NCC(=S)OCCCO | reverse of the loss of water | -9.0 | 2.1 |
| CC(=S)OCCCO + methylamine, CN -> NCC(=S)OCCCO + methane, C | reverse of the exchange of groups with methane | -1.2 | -0.2 |
| NCC(=S)OCCC(O)Cl + hydrogen chloride, Cl -> NCC(=S)OCCCO + chlorine, ClCl | reverse of the chlorination of a saturated carbon | 35.3 | 33.9 |
| NC(Cl)C(=S)OCCCO + hydrogen chloride, Cl -> NCC(=S)OCCCO + chlorine, ClCl | reverse of the chlorination of a saturated carbon | 33.8 | 32.3 |
| ethanol, CCO + NCC(=O)OCC1CC1 -> NC(CO)C(=O)OCC1CC1 + methane, C | reverse of the exchange of groups with methane | -7.3 | -4.1 |
| NC(C=O)C(=O)OCC1CC1 + hydrogen, [H][H] -> NC(CO)C(=O)OCC1CC1 | reverse of the loss of hydrogen from the alcohol | -20.4 | -11.5 |
| C=C(N)C(=O)OCC1CC1 + water, O -> NC(CO)C(=O)OCC1CC1 | reverse of the loss of water | -4.2 | 6.9 |
| NC(CO)C(=O)O + hydroxymethylcyclopropane, OCC1CC1 -> NC(CO)C(=O)OCC1CC1 + water, O | reverse of the hydrolysis of the C(=O)-O bond | -4.5 | -3.1 |
| CC(C)COC(=O)C(N)CO -> NC(CO)C(=O)OCC1CC1 + hydrogen, [H][H] | reverse of the opening of the three-membered ring with hydrogen | 37.9 | 30.2 |
| NC(CO)C(=O)OCC1CC1Cl + hydrogen chloride, Cl -> NC(CO)C(=O)OCC1CC1 + chlorine, ClCl | reverse of the chlorination of a saturated carbon | 27.2 | 26.3 |
| CCCCOC(=O)C(N)CO -> NC(CO)C(=O)OCC1CC1 + hydrogen, [H][H] | reverse of the opening of the three-membered ring with hydrogen | 35.7 | 27.5 |
| NC(C(=O)OCC1CC1)C(O)Cl + hydrogen chloride, Cl -> NC(CO)C(=O)OCC1CC1 + chlorine, ClCl | reverse of the chlorination of a saturated carbon | 35.3 | 34.2 |